Reaction energies (calculated, gas phase, 298.15 K, machine-learned potential, ±0.7 kcal/mol)

| reaction | ΔH (kcal/mol) |
| --- | --- |
| FC(F)C=C=CCc1ccccc1 + BrBr -> FC(F)C(Br)C(Br)=CCc1ccccc1 | -37.5 |
| FC(F)CC=C=CCc1ccccc1 + C=CC=C -> FC(F)CC1CC=CCC1=CCc1ccccc1 | -49.9 |
| N#CCC=C=CCC1CC1 + BrBr -> N#CCC(Br)C(Br)=CCC1CC1 | -39.7 |
| N#CCC=C=CCC=O + Cl -> N#CCC=CC(Cl)CC=O | -26.0 |
| N#CCC=C=CCc1ccncc1 + O[N+](=O)[O-] -> N#CCC=C=CCc1ccncc1[N+](=O)[O-] + O | -28.4 |
| N#CCCC=C=CCCO + Br -> N#CCCC(Br)C=CCCO | -26.3 |
| N#CCCC=C=COC(F)(F)F + O -> N#CCCC(O)C=COC(F)(F)F | -24.9 |
| N#Cc1ccc(C=C=CCCO)cc1 + C -> CCC=C=Cc1ccc(C#N)cc1 + CO | 5.6 |
| NC(=O)C=C=CC[SiH3] + Cl -> NC(=O)C(Cl)C=CC[SiH3] | -22.4 |
| NC=C=CCc1ccc(N)cc1 + ClCl -> NC=C=CCc1ccc(N)c(Cl)c1 + Cl | -30.8 |
| NCC=C=CC1CO1 + C -> C=C=CC1CO1 + CCN | 4.7 |
| NCCC=C=CO + ClCl -> NC(Cl)CC=C=CO + Cl | -35.6 |